# Proton affinities of CP(C)C1=CC1P(C)C (calculated, isolated molecules, 298.15 K, machine-learned potential, ±0.02 eV)

ion formed	atom	proton affinity (eV)
CP(C)C1=CC1[PH+](C)C	P	10.272
CP(C)C1C=C1[PH+](C)C	P	9.755